# Geometry and vibrations (computed, isolated molecules, Å, at the energy minimum)

## CO/C=C\[C@H]1CO1, C5H8O2

Harmonic vibrations (cm^-1): 48, 69, 138, 176, 277, 350, 366, 563, 685, 762, 835, 848, 934, 959, 980, 1099, 1144, 1157, 1167, 1185, 1187, 1228, 1279, 1291, 1370, 1459, 1497, 1505, 1515, 1530, 1726, 3023, 3092, 3105, 3155, 3161, 3170, 3200, 3207
Zero-point energy: 3.375 eV
Entropy at 298.15 K (vibrations below 60 cm^-1 counted as 60): 365.2 J/(mol K)
Rotational constants (GHz): 9.416, 1.175, 1.137

15
CO/C=C\[C@H]1CO1 C5H8O2
C -1.94 1.16 -1.71
O -0.90 0.92 -0.77
C -1.00 -0.29 -0.16
C 0.03 -0.85 0.48
C 1.37 -0.25 0.55
C 2.25 -0.48 1.71
O 2.47 -1.18 0.48
H -1.80 2.18 -2.06
H -2.92 1.07 -1.23
H -1.87 0.47 -2.54
H -1.97 -0.77 -0.20
H -0.12 -1.79 0.98
H 1.53 0.65 -0.03
H 3.00 0.25 1.96
H 1.88 -1.09 2.52

## CC(C)[C@]1(NC(=O)c2c[nH]cc2S(N)(=O)=O)CCC[C@H]1C, C14H23N3O3S

Harmonic vibrations (cm^-1): 26, 38, 62, 78, 95, 112, 119, 144, 146, 183, 186, 203, 215, 221, 242, 248, 268, 296, 307, 315, 341, 353, 360, 371, 415, 447, 466, 476, 478, 502, 519, 532, 537, 550, 562, 618, 623, 641, 672, 721, 755, 771, 806, 828, 839, 850, 863, 898, 903, 918, 921, 937, 950, 957, 971, 1004, 1020, 1033, 1065, 1078, 1089, 1098, 1137, 1143, 1150, 1172, 1177, 1195, 1202, 1216, 1226, 1238, 1255, 1266, 1281, 1323, 1338, 1348, 1350, 1354, 1368, 1375, 1381, 1408, 1414, 1417, 1421, 1432, 1477, 1484, 1490, 1494, 1500, 1504, 1510, 1511, 1513, 1522, 1538, 1567, 1587, 1607, 1709, 3006, 3024, 3029, 3030, 3036, 3040, 3058, 3076, 3094, 3098, 3101, 3107, 3114, 3127, 3131, 3134, 3134, 3261, 3284, 3422, 3604, 3630, 3679
Zero-point energy: 10.170 eV
Entropy at 298.15 K (vibrations below 60 cm^-1 counted as 60): 617.7 J/(mol K)
Rotational constants (GHz): 0.491, 0.196, 0.165

44
CC(C)[C@]1(NC(=O)c2c[nH]cc2S(N)(=O)=O)CCC[C@H]1C C14H23N3O3S
C -1.89 -2.36 1.37
C -0.55 -1.88 1.93
C 0.51 -2.95 1.65
C -0.14 -0.47 1.46
N 0.18 -0.58 0.04
C 0.69 0.38 -0.76
O 0.97 1.51 -0.37
C 0.91 -0.03 -2.16
C 1.36 -1.25 -2.61
N 1.48 -1.19 -3.97
C 1.11 0.05 -4.42
C 0.76 0.79 -3.32
S 0.12 2.41 -3.41
N 1.13 3.37 -2.58
O -1.12 2.41 -2.70
O 0.20 2.80 -4.79
C 1.07 0.05 2.28
C 0.51 1.10 3.24
C -0.59 1.76 2.43
C -1.29 0.57 1.75
C -2.17 0.95 0.58
H -2.13 -3.34 1.77
H -1.86 -2.46 0.29
H -2.71 -1.69 1.62
H -0.66 -1.79 3.02
H 0.26 -3.87 2.17
H 0.56 -3.18 0.59
H 1.51 -2.64 1.97
H -0.18 -1.39 -0.45
H 1.64 -2.14 -2.06
H 1.80 -1.94 -4.56
H 1.10 0.31 -5.46
H 1.25 3.01 -1.63
H 2.01 3.49 -3.07
H 1.79 0.51 1.60
H 1.58 -0.76 2.80
H 0.09 0.62 4.12
H 1.28 1.80 3.57
H -1.29 2.34 3.03
H -0.17 2.41 1.66
H -1.91 0.10 2.52
H -2.62 0.09 0.10
H -2.98 1.59 0.92
H -1.61 1.51 -0.18

## CC(C)[C@]1(NC(=O)c2c[nH]cc2S(N)(=O)=O)CCC[C@@H]1C, C14H23N3O3S

Harmonic vibrations (cm^-1): 21, 29, 65, 69, 72, 94, 100, 130, 139, 156, 181, 197, 228, 230, 243, 271, 277, 304, 310, 320, 322, 354, 356, 372, 382, 445, 454, 466, 477, 498, 519, 535, 546, 567, 621, 632, 641, 679, 700, 739, 753, 766, 784, 803, 837, 861, 868, 882, 898, 901, 918, 927, 935, 975, 976, 1007, 1020, 1051, 1063, 1078, 1084, 1099, 1114, 1136, 1148, 1166, 1175, 1200, 1211, 1216, 1238, 1247, 1256, 1261, 1277, 1280, 1322, 1338, 1343, 1357, 1360, 1368, 1390, 1405, 1407, 1417, 1418, 1431, 1476, 1490, 1493, 1493, 1503, 1508, 1514, 1516, 1520, 1521, 1535, 1565, 1588, 1608, 1715, 3022, 3032, 3036, 3040, 3042, 3053, 3061, 3066, 3090, 3104, 3111, 3112, 3113, 3115, 3125, 3131, 3169, 3261, 3284, 3425, 3605, 3615, 3681
Zero-point energy: 10.169 eV
Entropy at 298.15 K (vibrations below 60 cm^-1 counted as 60): 624.3 J/(mol K)
Rotational constants (GHz): 0.529, 0.184, 0.164

44
CC(C)[C@]1(NC(=O)c2c[nH]cc2S(N)(=O)=O)CCC[C@@H]1C C14H23N3O3S
C 1.71 -2.37 -0.45
C 1.40 -1.65 0.86
C 2.43 -0.55 1.09
C -0.05 -1.15 0.93
N -0.32 -0.22 -0.18
C -0.11 1.12 -0.26
O 0.35 1.81 0.64
C -0.50 1.72 -1.56
C -1.64 1.46 -2.29
N -1.63 2.28 -3.38
C -0.51 3.06 -3.38
C 0.21 2.74 -2.25
S 1.78 3.39 -1.87
N 1.64 4.16 -0.45
O 2.07 4.37 -2.87
O 2.64 2.27 -1.65
C -0.43 -0.51 2.27
C -1.97 -0.45 2.23
C -2.42 -1.55 1.24
C -1.13 -2.25 0.78
C -0.85 -3.50 1.61
H 1.02 -3.20 -0.64
H 1.66 -1.68 -1.29
H 2.72 -2.78 -0.43
H 1.50 -2.37 1.68
H 2.41 0.19 0.28
H 3.43 -0.98 1.12
H 2.26 -0.01 2.02
H -0.57 -0.65 -1.06
H -2.46 0.80 -2.09
H -2.35 2.32 -4.08
H -0.29 3.76 -4.16
H 1.11 5.02 -0.55
H 1.26 3.53 0.25
H 0.03 0.45 2.42
H -0.09 -1.19 3.05
H -2.39 -0.59 3.23
H -2.29 0.53 1.89
H -2.94 -1.10 0.40
H -3.10 -2.26 1.70
H -1.20 -2.55 -0.27
H 0.06 -4.01 1.31
H -0.77 -3.26 2.67
H -1.68 -4.20 1.49

## NCCOC(=O)c1cccc(C(=O)O)c1, C10H11NO4

Harmonic vibrations (cm^-1): 24, 49, 58, 68, 86, 135, 162, 188, 219, 248, 286, 311, 343, 381, 424, 456, 463, 502, 544, 602, 639, 683, 691, 744, 798, 800, 843, 846, 870, 908, 942, 962, 971, 1016, 1016, 1021, 1106, 1114, 1117, 1140, 1155, 1185, 1208, 1214, 1270, 1297, 1332, 1346, 1349, 1390, 1408, 1452, 1475, 1505, 1508, 1521, 1637, 1656, 1661, 1779, 1801, 2998, 3072, 3087, 3133, 3198, 3214, 3223, 3231, 3514, 3599, 3779
Zero-point energy: 5.578 eV
Entropy at 298.15 K (vibrations below 60 cm^-1 counted as 60): 502.4 J/(mol K)
Rotational constants (GHz): 0.894, 0.345, 0.253

26
NCCOC(=O)c1cccc(C(=O)O)c1 C10H11NO4
N -2.22 -0.38 3.15
C -1.57 0.91 3.32
C -1.62 1.68 2.03
O -0.82 0.95 1.08
C -0.72 1.51 -0.13
O -1.24 2.55 -0.43
C 0.11 0.69 -1.06
C 0.31 1.19 -2.35
C 1.08 0.46 -3.26
C 1.63 -0.76 -2.89
C 1.42 -1.25 -1.60
C 1.98 -2.55 -1.15
O 1.82 -3.03 -0.06
O 2.72 -3.16 -2.11
C 0.66 -0.53 -0.69
H -1.69 -0.94 2.50
H -2.23 -0.89 4.02
H -2.13 1.48 4.06
H -0.53 0.86 3.66
H -1.21 2.69 2.14
H -2.63 1.75 1.65
H -0.13 2.13 -2.62
H 1.24 0.85 -4.26
H 2.22 -1.33 -3.59
H 3.03 -3.98 -1.71
H 0.51 -0.92 0.31

## O=[N+]([O-])c1cocc1O, C4H3NO4

Harmonic vibrations (cm^-1): 85, 194, 220, 321, 359, 457, 568, 577, 610, 628, 705, 727, 768, 832, 838, 892, 1060, 1164, 1210, 1228, 1311, 1338, 1413, 1496, 1568, 1577, 1704, 3302, 3313, 3704
Zero-point energy: 2.118 eV
Entropy at 298.15 K (vibrations below 60 cm^-1 counted as 60): 350.0 J/(mol K)
Rotational constants (GHz): 2.864, 1.640, 1.043

12
O=[N+]([O-])c1cocc1O C4H3NO4
O -1.33 1.17 2.08
N -0.37 1.13 1.33
O 0.58 1.93 1.37
C -0.31 0.12 0.34
C -1.22 -0.86 0.12
O -0.82 -1.62 -0.89
C 0.39 -1.14 -1.35
C 0.75 -0.05 -0.62
O 1.85 0.70 -0.75
H -2.15 -1.10 0.60
H 0.84 -1.65 -2.17
H 1.81 1.38 -0.07

## CNc1sc2nnccc2c1C(C)C, C10H13N3S

Harmonic vibrations (cm^-1): 60, 73, 88, 120, 161, 180, 186, 202, 217, 233, 280, 288, 331, 400, 409, 420, 447, 468, 517, 528, 567, 607, 679, 694, 766, 781, 832, 851, 912, 926, 971, 978, 996, 1055, 1060, 1116, 1142, 1143, 1150, 1167, 1192, 1213, 1215, 1303, 1336, 1360, 1397, 1404, 1405, 1423, 1443, 1458, 1476, 1494, 1497, 1500, 1508, 1516, 1524, 1562, 1584, 1629, 3017, 3024, 3037, 3040, 3097, 3112, 3116, 3121, 3124, 3145, 3191, 3212, 3619
Zero-point energy: 5.969 eV
Entropy at 298.15 K (vibrations below 60 cm^-1 counted as 60): 484.7 J/(mol K)
Rotational constants (GHz): 0.792, 0.591, 0.366

27
CNc1sc2nnccc2c1C(C)C C10H13N3S
C -3.33 0.43 1.89
N -1.93 0.08 1.71
C -1.41 -0.02 0.44
S -2.51 -0.20 -0.90
C -1.16 -0.31 -2.00
N -1.34 -0.47 -3.29
N -0.27 -0.55 -4.07
C 0.94 -0.46 -3.51
C 1.19 -0.30 -2.15
C 0.08 -0.21 -1.31
C -0.07 -0.04 0.10
C 1.05 0.07 1.09
C 1.91 -1.19 1.12
C 1.90 1.33 0.85
H -3.54 0.47 2.95
H -3.96 -0.34 1.45
H -3.59 1.40 1.44
H -1.31 0.49 2.37
H 1.77 -0.53 -4.21
H 2.20 -0.24 -1.79
H 0.61 0.17 2.09
H 1.31 -2.07 1.33
H 2.41 -1.35 0.16
H 2.69 -1.11 1.88
H 1.29 2.23 0.89
H 2.38 1.29 -0.13
H 2.68 1.41 1.61